Enthalpies of isomers (calculated, gas phase, 298.15 K)

**C9H17NO2 (±0.2 kcal/mol)**

isomer	ΔH relative to the lowest isomer listed (kcal/mol)
CN(C)[C@H]1CC[C@H](CC(=O)O)C1	0.2
CN(C)[C@H]1CC[C@@H](CC(=O)O)C1	0.0

**C6H9F3OS (±0.5 kcal/mol)**

isomer	ΔH relative to the lowest isomer listed (kcal/mol)
C=CCCSCOC(F)(F)F	27.0
CS[C@H]1CC[C@@H]1OC(F)(F)F	24.0
CC(C)C(=S)COC(F)(F)F	19.1
CCCC(=S)OCC(F)(F)F	15.3
CCCOC(=S)CC(F)(F)F	13.4
CS[C@H]1C[C@H](C(F)(F)F)CO1	11.8
CSC[C@H](CC=O)C(F)(F)F	10.6
FC(F)(F)OC1(S)CCCC1	7.0
FC(F)(F)O[C@H]1CC[C@H](S)C1	5.2
FC(F)(F)O[C@H]1CCCSC1	1.4
CCCSC(=O)CC(F)(F)F	1.4
CCCC(=O)SCC(F)(F)F	0.0